Calculated reaction energies (isolated molecules, 298.15 K, ±1.8 to 4 kJ/mol)

{"reaction": "CC(=O)c1cocc1CN + C#N (hydrogen cyanide) → CC(O)(C#N)c1cocc1CN", "type": "addition of hydrogen cyanide to the carbonyl group", "reaction_enthalpy_kj_per_mol": -49.7, "delta_g_kj_per_mol": 2.8}
{"reaction": "CC(=O)c1cocc1CN + NO (hydroxylamine) → CC(=NO)c1cocc1CN + O (water)", "type": "oxime formation", "reaction_enthalpy_kj_per_mol": -42.0, "delta_g_kj_per_mol": -35.9}
{"reaction": "CC(=O)c1cocc1CN + CO (methanol) → COC(C)(O)c1cocc1CN", "type": "addition of methanol to the carbonyl group", "reaction_enthalpy_kj_per_mol": -37.2, "delta_g_kj_per_mol": 22.7}
{"reaction": "CC(=O)c1cocc1CN + O (water) → CC(O)(O)c1cocc1CN", "type": "hydration of the carbonyl group", "reaction_enthalpy_kj_per_mol": -23.4, "delta_g_kj_per_mol": 30.5}
{"reaction": "O=CCNC(=O)NCS + ClCl (chlorine) → O=CC(Cl)NC(=O)NCS + Cl (hydrogen chloride)", "type": "chlorination of a saturated carbon", "reaction_enthalpy_kj_per_mol": -111.8, "delta_g_kj_per_mol": -112.5}
{"reaction": "O=CCNC(=O)NCS + OO (hydrogen peroxide) → O=C(O)CNC(=O)NCS + O (water)", "type": "oxidation of the C(=O)-H group with hydrogen peroxide", "reaction_enthalpy_kj_per_mol": -365.2, "delta_g_kj_per_mol": -359.8}
{"reaction": "O=CCNC(=O)NCS + O (water) → O=C(NCS)NCC(O)O", "type": "hydration of the carbonyl group", "reaction_enthalpy_kj_per_mol": -27.1, "delta_g_kj_per_mol": 22.3}
{"reaction": "O=CCNC(=O)NCS + [H][H] (hydrogen) → O=C(NCS)NCCO", "type": "hydrogenation of the C=O bond", "reaction_enthalpy_kj_per_mol": -72.8, "delta_g_kj_per_mol": -35.4}
{"reaction": "CC(=O)Oc1ccc(C(N)=O)nc1 + C (methane) → CC (ethane) + NC(=O)c1ccc(OC=O)cn1", "type": "exchange of groups with methane", "reaction_enthalpy_kj_per_mol": 44.3, "delta_g_kj_per_mol": 43.2}
{"reaction": "CC(=O)Oc1ccc(C(N)=O)nc1 + ClCl (chlorine) → CC(=O)Oc1ccc(C(N)=O)nc1Cl + Cl (hydrogen chloride)", "type": "chlorination of the aromatic ring", "reaction_enthalpy_kj_per_mol": -124.8, "delta_g_kj_per_mol": -121.9}
{"reaction": "CC(=O)Oc1ccc(C(N)=O)nc1 + O (water) → CC(=O)O (acetic acid) + NC(=O)c1ccc(O)cn1", "type": "hydrolysis of the C(=O)-O bond", "reaction_enthalpy_kj_per_mol": -11.7, "delta_g_kj_per_mol": -17.1}
{"reaction": "CC(=O)Oc1ccc(C(N)=O)nc1 + O[N+](=O)[O-] (nitric acid) → CC(=O)Oc1cnc(C(N)=O)c([N+](=O)[O-])c1 + O (water)", "type": "nitration of the aromatic ring with nitric acid", "reaction_enthalpy_kj_per_mol": -80.5, "delta_g_kj_per_mol": -74.1}
{"reaction": "C=Cc1ccc(N)cc1 + O (water) → Nc1ccc(CCO)cc1", "type": "addition of water to the C=C bond", "reaction_enthalpy_kj_per_mol": -30.2, "delta_g_kj_per_mol": 16.7}
{"reaction": "C=Cc1ccc(N)cc1 + C (methane) → C=C (ethylene) + Cc1ccc(N)cc1", "type": "exchange of groups with methane", "reaction_enthalpy_kj_per_mol": 32.0, "delta_g_kj_per_mol": 25.9}
{"reaction": "C=Cc1ccc(N)cc1 + ClCl (chlorine) → C=Cc1ccc(N)cc1Cl + Cl (hydrogen chloride)", "type": "chlorination of the aromatic ring", "reaction_enthalpy_kj_per_mol": -121.4, "delta_g_kj_per_mol": -118.8}
{"reaction": "C=Cc1ccc(N)cc1 + O[N+](=O)[O-] (nitric acid) → C=Cc1ccc(N)c([N+](=O)[O-])c1 + O (water)", "type": "nitration of the aromatic ring with nitric acid", "reaction_enthalpy_kj_per_mol": -136.3, "delta_g_kj_per_mol": -130.2}
{"reaction": "C=CC(COC)SC=CC1CCC1 + C (methane) → C=CC (propene) + COCCSC=CC1CCC1", "type": "exchange of groups with methane", "reaction_enthalpy_kj_per_mol": 14.2, "delta_g_kj_per_mol": 3.6}
{"reaction": "C=CC(COC)SC=CC1CCC1 + BrBr (bromine) → COCC(SC=CC1CCC1)C(Br)CBr", "type": "addition of bromine to the C=C bond", "reaction_enthalpy_kj_per_mol": -130.3, "delta_g_kj_per_mol": -78.9}
{"reaction": "C=CC(COC)SC=CC1CCC1 + Br (hydrogen bromide) → C=CC(COC)SCC(Br)C1CCC1", "type": "addition of hydrogen bromide to the C=C bond", "reaction_enthalpy_kj_per_mol": -67.6, "delta_g_kj_per_mol": -20.7}
{"reaction": "C=CC(COC)SC=CC1CCC1 + Cl (hydrogen chloride) → C=CC(COC)SCC(Cl)C1CCC1", "type": "addition of hydrogen chloride to the C=C bond", "reaction_enthalpy_kj_per_mol": -66.7, "delta_g_kj_per_mol": -18.3}
{"reaction": "N=C=NCBr + N (ammonia) → N=C=NCN + Br (hydrogen bromide)", "type": "exchange of bromine for amino", "reaction_enthalpy_kj_per_mol": 5.2, "delta_g_kj_per_mol": 8.1}
{"reaction": "N=C=NCBr + Cl (hydrogen chloride) → N=C=NCCl + Br (hydrogen bromide)", "type": "exchange of bromine for chlorine", "reaction_enthalpy_kj_per_mol": 7.9, "delta_g_kj_per_mol": 8.2}
{"reaction": "N=C=NCBr + ClCl (chlorine) → N=C=NC(Cl)Br + Cl (hydrogen chloride)", "type": "chlorination of a saturated carbon", "reaction_enthalpy_kj_per_mol": -105.0, "delta_g_kj_per_mol": -101.6}